Conformers, computed (gas phase, atoms numbered as in the SMILES, hydrogens last, ±0.4 kJ/mol):

N#Cc1ccc(C[C@@H](O)C#N)cc1:

{"conformer": "1", "shape": "C5-C6-C7-C8 90°; C6-C7-C8-O9 -59°; C7-C8-O9-H19 61°", "energy_above_the_lowest_kj_per_mol": 0.00}
{"conformer": "2", "shape": "C5-C6-C7-C8 90°; C6-C7-C8-O9 174°; C7-C8-O9-H19 178°", "energy_above_the_lowest_kj_per_mol": 3.18}
{"conformer": "3", "shape": "C5-C6-C7-C8 86°; C6-C7-C8-O9 -63°; C7-C8-O9-H19 177°", "energy_above_the_lowest_kj_per_mol": 3.66}
{"conformer": "4", "shape": "C5-C6-C7-C8 -84°; C6-C7-C8-O9 66°; C7-C8-O9-H19 -175°", "energy_above_the_lowest_kj_per_mol": 4.15}
{"conformer": "5", "shape": "C5-C6-C7-C8 83°; C6-C7-C8-O9 62°; C7-C8-O9-H19 -62°", "energy_above_the_lowest_kj_per_mol": 6.99}

C=C[C@@H](OC(=O)COC)c1ccc(OC)cc1:

{"conformer": "1", "shape": "C1-C2-C3-O4 0°; C2-C3-O4-C5 -155°; C3-O4-C5-O6 4°; O4-C5-C7-O8 -180°; C5-C7-O8-C9 -74°", "energy_above_the_lowest_kj_per_mol": 0.00}
{"conformer": "2", "shape": "C1-C2-C3-O4 -1°; C2-C3-O4-C5 -155°; C3-O4-C5-O6 4°; O4-C5-C7-O8 -178°; C5-C7-O8-C9 -74°", "energy_above_the_lowest_kj_per_mol": 0.70}
{"conformer": "3", "shape": "C1-C2-C3-O4 -138°; C2-C3-O4-C5 -153°; C3-O4-C5-O6 4°; O4-C5-C7-O8 15°; C5-C7-O8-C9 74°", "energy_above_the_lowest_kj_per_mol": 3.52}
{"conformer": "4", "shape": "C1-C2-C3-O4 122°; C2-C3-O4-C5 -157°; C3-O4-C5-O6 4°; O4-C5-C7-O8 -175°; C5-C7-O8-C9 73°", "energy_above_the_lowest_kj_per_mol": 3.83}
{"conformer": "5", "shape": "C1-C2-C3-O4 -2°; C2-C3-O4-C5 -92°; C3-O4-C5-O6 -2°; O4-C5-C7-O8 180°; C5-C7-O8-C9 74°", "energy_above_the_lowest_kj_per_mol": 4.22}

OB(O)[C@@H]1CN[C@@H](Br)C[C@@H](/N=N\c2ccccc2)C1:

{"conformer": "1", "shape": "H20-O1-B2-O3 0°; O1-B2-O3-H21 179°; O1-B2-C4-C5 -45°; C9-C10-N11-N12 -145°; N11-N12-C13-C14 -104°", "energy_above_the_lowest_kj_per_mol": 0.00}
{"conformer": "2", "shape": "H20-O1-B2-O3 1°; O1-B2-O3-H21 -178°; O1-B2-C4-C5 12°; C9-C10-N11-N12 -101°; N11-N12-C13-C14 87°", "energy_above_the_lowest_kj_per_mol": 38.52}
{"conformer": "3", "shape": "H20-O1-B2-O3 177°; O1-B2-O3-H21 180°; O1-B2-C4-C5 -50°; C9-C10-N11-N12 36°; N11-N12-C13-C14 79°", "energy_above_the_lowest_kj_per_mol": 43.48}
{"conformer": "4", "shape": "H20-O1-B2-O3 -1°; O1-B2-O3-H21 2°; O1-B2-C4-C5 164°; C9-C10-N11-N12 -133°; N11-N12-C13-C14 95°", "energy_above_the_lowest_kj_per_mol": 49.40}

OB(O)[C@@H]1CN[C@@H](Br)C[C@H](/N=N/c2ccccc2)C1:

{"conformer": "1", "shape": "H20-O1-B2-O3 175°; O1-B2-O3-H21 -180°; O1-B2-C4-C5 137°; C9-C10-N11-N12 102°; N11-N12-C13-C14 -168°; hydrogen bond O1-H···N11 1.88 Å", "energy_above_the_lowest_kj_per_mol": 0.00}
{"conformer": "2", "shape": "H20-O1-B2-O3 179°; O1-B2-O3-H21 0°; O1-B2-C4-C5 119°; C9-C10-N11-N12 130°; N11-N12-C13-C14 176°", "energy_above_the_lowest_kj_per_mol": 12.30}
{"conformer": "3", "shape": "H20-O1-B2-O3 176°; O1-B2-O3-H21 174°; O1-B2-C4-C5 -45°; C9-C10-N11-N12 105°; N11-N12-C13-C14 -166°; hydrogen bond O3-H···N11 1.88 Å", "energy_above_the_lowest_kj_per_mol": 25.07}
{"conformer": "4", "shape": "H20-O1-B2-O3 -2°; O1-B2-O3-H21 1°; O1-B2-C4-C5 160°; C9-C10-N11-N12 107°; N11-N12-C13-C14 174°", "energy_above_the_lowest_kj_per_mol": 39.32}
{"conformer": "5", "shape": "H20-O1-B2-O3 0°; O1-B2-O3-H21 1°; O1-B2-C4-C5 24°; C9-C10-N11-N12 129°; N11-N12-C13-C14 -3°", "energy_above_the_lowest_kj_per_mol": 45.48}

NS(=O)(=O)c1ccccc1/C=N/O:

{"conformer": "1", "shape": "H14-N1-S2-O3 112°; N1-S2-C5-C6 -119°; C9-C10-C11-N12 21°; C11-N12-O13-H21 -180°", "energy_above_the_lowest_kj_per_mol": 0.00}
{"conformer": "2", "shape": "H14-N1-S2-O3 -30°; N1-S2-C5-C6 110°; C9-C10-C11-N12 -151°; C11-N12-O13-H21 176°; hydrogen bond N1-H···N12 2.17 Å", "energy_above_the_lowest_kj_per_mol": 5.85}
{"conformer": "3", "shape": "H14-N1-S2-O3 3°; N1-S2-C5-C6 -2°; C9-C10-C11-N12 9°; C11-N12-O13-H21 -179°", "energy_above_the_lowest_kj_per_mol": 5.90}

NS(=O)(=O)c1ccccc1/C=N\O:

{"conformer": "1", "shape": "H14-N1-S2-O3 5°; N1-S2-C5-C6 120°; C9-C10-C11-N12 -46°; C11-N12-O13-H21 -177°", "energy_above_the_lowest_kj_per_mol": 0.00}
{"conformer": "2", "shape": "H14-N1-S2-O3 24°; N1-S2-C5-C6 114°; C9-C10-C11-N12 42°; C11-N12-O13-H21 175°", "energy_above_the_lowest_kj_per_mol": 4.22}
{"conformer": "3", "shape": "H14-N1-S2-O3 5°; N1-S2-C5-C6 -5°; C9-C10-C11-N12 38°; C11-N12-O13-H21 175°", "energy_above_the_lowest_kj_per_mol": 7.67}